Heats of reaction, calculated (isolated molecules, 298.15 K, ±0.019 to 0.04 eV):

| reaction | heat of reaction (eV) |
| --- | --- |
| CC(C)COc1cccc(N(C)C)c1 + ClCl (chlorine) -> CC(C)COc1ccc(Cl)c(N(C)C)c1 + Cl (hydrogen chloride) | -1.185 |
| CC(C)COc1cccc(N(C)C)c1 + C (methane) -> CC(C)C (isobutane) + COc1cccc(N(C)C)c1 | 0.255 |
| CC(C)COc1cccc(N(C)C)c1 + ClCl (chlorine) -> CC(CCl)COc1cccc(N(C)C)c1 + Cl (hydrogen chloride) | -1.250 |
| CC(C)COc1cccc(N(C)C)c1 + ClCl (chlorine) -> CC(C)COc1cccc(N(C)CCl)c1 + Cl (hydrogen chloride) | -1.446 |
| CC(C)COc1cccc(N(C)C)c1 + ClCl (chlorine) -> CC(C)COc1cc(N(C)C)ccc1Cl + Cl (hydrogen chloride) | -1.199 |
| CC(C)COc1cccc(N(C)C)c1 + O[N+](=O)[O-] (nitric acid) -> CC(C)COc1cc(N(C)C)ccc1[N+](=O)[O-] + O (water) | -1.205 |
| CC(C)COc1cccc(N(C)C)c1 + O[N+](=O)[O-] (nitric acid) -> CC(C)COc1ccc([N+](=O)[O-])c(N(C)C)c1 + O (water) | -1.139 |
| CC(C)COc1cccc(N(C)C)c1 + C (methane) -> CC (ethane) + CCCOc1cccc(N(C)C)c1 | 0.195 |
| C#Cc1ccc(C)nn1 + ClCl (chlorine) -> C#Cc1ccc(CCl)nn1 + Cl (hydrogen chloride) | -1.122 |
| C#Cc1ccc(C)nn1 + O[N+](=O)[O-] (nitric acid) -> C#Cc1nnc(C)cc1[N+](=O)[O-] + O (water) | -0.953 |
| C#Cc1ccc(C)nn1 + [H][H] (hydrogen) -> C=Cc1ccc(C)nn1 | -1.916 |
| C#Cc1ccc(C)nn1 + O[N+](=O)[O-] (nitric acid) -> C#Cc1cc([N+](=O)[O-])c(C)nn1 + O (water) | -1.041 |
| C#Cc1ccc(C)nn1 + ClCl (chlorine) -> C#Cc1nnc(C)cc1Cl + Cl (hydrogen chloride) | -1.199 |
| C#Cc1ccc(C)nn1 + ClCl (chlorine) -> C#Cc1cc(Cl)c(C)nn1 + Cl (hydrogen chloride) | -1.250 |
| C#Cc1ccc(C)nn1 + C (methane) -> C#C (acetylene) + Cc1ccc(C)nn1 | 0.173 |
| CC#CC(O)C=CC + Cl (hydrogen chloride) -> CC#CC(O)CC(C)Cl | -0.758 |
| CC#CC(O)C=CC + [H][H] (hydrogen) -> CC=CC(O)C=CC | -1.759 |
| CC#CC(O)C=CC + [H][H] (hydrogen) -> CC#CC(O)CCC | -1.259 |
| CC#CC(O)C=CC + Cl (hydrogen chloride) -> CC#CC(O)C(Cl)CC | -0.705 |
| CC#CC(O)C=CC + BrBr (bromine) -> CC#CC(O)C(Br)C(C)Br | -1.328 |
| CC#CC(O)C=CC + ClCl (chlorine) -> CC#CC(O)(Cl)C=CC + Cl (hydrogen chloride) | -1.367 |
| CC#CC(O)C=CC + C=CC=C (1,3-butadiene) -> CC#CC(O)C1CC=CCC1C | -1.718 |
| CC#CC(O)C=CC -> CC#CC(=O)C=CC + [H][H] (hydrogen) | 0.461 |
| CCCC(=O)OCC + O (water) -> CCCC(=O)O + CCO (ethanol) | 0.200 |
| CCCC(=O)OCC + ClCl (chlorine) -> CCOC(=O)CC(C)Cl + Cl (hydrogen chloride) | -1.348 |
| CCCC(=O)OCC + ClCl (chlorine) -> CCOC(=O)CCCCl + Cl (hydrogen chloride) | -1.281 |
| CCCC(=O)OCC + C (methane) -> CCC (propane) + CCOC(C)=O (ethyl acetate) | 0.120 |
| CC(C)c1nc(C(=O)O)c[nH]1 + CO (methanol) -> COC(=O)c1c[nH]c(C(C)C)n1 + O (water) | -0.122 |
| CC(C)c1nc(C(=O)O)c[nH]1 -> CC(C)c1ncc[nH]1 + O=C=O (carbon dioxide) | -0.082 |
| CC(C)c1nc(C(=O)O)c[nH]1 + ClCl (chlorine) -> CC(C)c1nc(C(=O)O)c(Cl)[nH]1 + Cl (hydrogen chloride) | -1.051 |
| CC(C)c1nc(C(=O)O)c[nH]1 + CN (methylamine) -> CNC(=O)c1c[nH]c(C(C)C)n1 + O (water) | -0.393 |
| CC(C)c1nc(C(=O)O)c[nH]1 + ClCl (chlorine) -> CC(CCl)c1nc(C(=O)O)c[nH]1 + Cl (hydrogen chloride) | -1.269 |
| CC(C)c1nc(C(=O)O)c[nH]1 + C (methane) -> Cc1c[nH]c(C(C)C)n1 + O=CO (formic acid) | 0.456 |
| CC(C)c1nc(C(=O)O)c[nH]1 + O[N+](=O)[O-] (nitric acid) -> CC(C)c1nc(C(=O)O)c([N+](=O)[O-])[nH]1 + O (water) | -0.891 |
| CC(C)c1nc(C(=O)O)c[nH]1 + ClCl (chlorine) -> CC(C)(Cl)c1nc(C(=O)O)c[nH]1 + Cl (hydrogen chloride) | -1.390 |
| O=[N+]([O-])CCF + C (methane) -> CC[N+](=O)[O-] + CF (fluoromethane) | 0.139 |
| O=[N+]([O-])CCF + C (methane) -> CCF + C[N+](=O)[O-] (nitromethane) | 0.065 |
| O=[N+]([O-])CCF + ClCl (chlorine) -> O=[N+]([O-])C(Cl)CF + Cl (hydrogen chloride) | -1.026 |
| O=[N+]([O-])CCF + 3 [H][H] (hydrogen) -> NCCF + 2 O (water) | -4.581 |
| O=[N+]([O-])CCF + ClCl (chlorine) -> O=[N+]([O-])CC(F)Cl + Cl (hydrogen chloride) | -1.248 |